Bond strengths (computed, gas phase, 298.15 K, ±0.02 eV)

COC1CCCC1C(C)(C)C

| bond | radicals formed | bond dissociation enthalpy (eV) |
| --- | --- | --- |
| C-O | methyl radical, [CH3] + CC(C)(C)C1CCCC1[O] | 3.540 |
| C-O | methoxy radical, C[O] + CC(C)(C)C1[CH]CCC1 | 3.628 |
| C-C | COC1[CH]CCC1 + tert-butyl radical, C[C](C)C | 3.611 |
| C-C | COC1CCCC1[C](C)C + methyl radical, [CH3] | 3.744 |
| C-H | [CH2]OC1CCCC1C(C)(C)C + hydrogen atom, [H] | 4.112 |
| C-H | CO[C]1CCCC1C(C)(C)C + hydrogen atom, [H] | 4.045 |
| C-H | COC1[CH]CCC1C(C)(C)C + hydrogen atom, [H] | 4.243 |
| C-H | COC1C[CH]CC1C(C)(C)C + hydrogen atom, [H] | 4.255 |
| C-H | COC1CC[CH]C1C(C)(C)C + hydrogen atom, [H] | 4.191 |
| C-H | COC1CCC[C]1C(C)(C)C + hydrogen atom, [H] | 4.133 |
| C-H | [CH2]C(C)(C)C1CCCC1OC + hydrogen atom, [H] | 4.401 |

CC(=O)N(C)CCF

| bond | radicals formed | bond dissociation enthalpy (eV) |
| --- | --- | --- |
| C-C | methyl radical, [CH3] + CN([C]=O)CCF | 3.768 |
| C-N | acetyl radical, C[C]=O + C[N]CCF | 3.953 |
| C-N | CC(=O)[N]CCF + methyl radical, [CH3] | 3.914 |
| C-N | C[N]C(C)=O + [CH2]CF | 3.939 |
| C-C | [CH2]N(C)C(C)=O + [CH2]F | 3.650 |
| C-F | [CH2]CN(C)C(C)=O + fluorine atom, [F] | 4.950 |
| C-H | [CH2]C(=O)N(C)CCF + hydrogen atom, [H] | 4.286 |
| C-H | [CH2]N(CCF)C(C)=O + hydrogen atom, [H] | 4.009 |
| C-H | CC(=O)N(C)[CH]CF + hydrogen atom, [H] | 4.007 |
| C-H | CC(=O)N(C)C[CH]F + hydrogen atom, [H] | 4.361 |

CS(=O)c1cncs1

| bond | radicals formed | bond dissociation enthalpy (eV) |
| --- | --- | --- |
| C-S | methyl radical, [CH3] + O=[S]c1cncs1 | 2.232 |
| C-S | C[S]=O + [c]1cncs1 | 2.955 |
| C-H | [CH2]S(=O)c1cncs1 + hydrogen atom, [H] | 4.471 |
| C-H | CS(=O)c1[c]ncs1 + hydrogen atom, [H] | 4.974 |
| C-H | CS(=O)c1cn[c]s1 + hydrogen atom, [H] | 4.834 |

CCc1cccc2cc(N(C)C)[nH]c12

| bond | radicals formed | bond dissociation enthalpy (eV) |
| --- | --- | --- |
| C-C | methyl radical, [CH3] + [CH2]c1cccc2cc(N(C)C)[nH]c12 | 3.324 |
| C-C | ethyl radical, [CH2]C + CN(C)c1cc2ccc[c]c2[nH]1 | 4.477 |
| C-N | CCc1cccc2c[c][nH]c12 + C[N]C | 4.445 |
| C-N | CCc1cccc2cc([N]C)[nH]c12 + methyl radical, [CH3] | 2.673 |
| C-H | [CH2]Cc1cccc2cc(N(C)C)[nH]c12 + hydrogen atom, [H] | 4.359 |
| C-H | C[CH]c1cccc2cc(N(C)C)[nH]c12 + hydrogen atom, [H] | 3.771 |
| C-H | CCc1[c]ccc2cc(N(C)C)[nH]c12 + hydrogen atom, [H] | 4.896 |
| C-H | CCc1c[c]cc2cc(N(C)C)[nH]c12 + hydrogen atom, [H] | 4.888 |
| C-H | CCc1cc[c]c2cc(N(C)C)[nH]c12 + hydrogen atom, [H] | 4.905 |
| C-H | CCc1cccc2[c]c(N(C)C)[nH]c12 + hydrogen atom, [H] | 5.197 |
| C-H | [CH2]N(C)c1cc2cccc(CC)c2[nH]1 + hydrogen atom, [H] | 3.942 |
| N-H | CCc1cccc2c1[N]C(N(C)C)=C2 + hydrogen atom, [H] | 3.505 |

CC(C)c1cc(C#N)cc([N+](=O)[O-])c1

| bond | radicals formed | bond dissociation enthalpy (eV) |
| --- | --- | --- |
| C-C | methyl radical, [CH3] + C[CH]c1cc(C#N)cc([N+](=O)[O-])c1 | 3.340 |
| C-C | isopropyl radical, C[CH]C + N#Cc1c[c]cc([N+](=O)[O-])c1 | 4.486 |
| C-C | CC(C)c1c[c]cc([N+](=O)[O-])c1 + [C]#N | 5.728 |
| C-H | [CH2]C(C)c1cc(C#N)cc([N+](=O)[O-])c1 + hydrogen atom, [H] | 4.419 |
| C-H | C[C](C)c1cc(C#N)cc([N+](=O)[O-])c1 + hydrogen atom, [H] | 3.751 |
| C-H | CC(C)c1[c]c(C#N)cc([N+](=O)[O-])c1 + hydrogen atom, [H] | 4.982 |
| C-H | CC(C)c1cc(C#N)[c]c([N+](=O)[O-])c1 + hydrogen atom, [H] | 5.105 |
| C-H | CC(C)c1[c]c([N+](=O)[O-])cc(C#N)c1 + hydrogen atom, [H] | 4.996 |
| C-N | CC(C)c1c[c]cc(C#N)c1 + O=[N+][O-] | 3.121 |

COCC=Cc1cccc(Br)c1

| bond | radicals formed | bond dissociation enthalpy (eV) |
| --- | --- | --- |
| C-O | methyl radical, [CH3] + [O]CC=Cc1cccc(Br)c1 | 3.654 |
| C-O | methoxy radical, C[O] + [CH2]C=Cc1cccc(Br)c1 | 2.868 |
| C-C | [CH2]OC + [CH]=Cc1cccc(Br)c1 | 4.229 |
| C-C | [CH]=CCOC + Brc1c[c]ccc1 | 5.076 |
| C-Br | COCC=Cc1c[c]ccc1 + bromine atom, [Br] | 3.566 |
| C-H | [CH2]OCC=Cc1cccc(Br)c1 + hydrogen atom, [H] | 4.184 |
| C-H | CO[CH]C=Cc1cccc(Br)c1 + hydrogen atom, [H] | 3.299 |
| C-H | COC[C]=Cc1cccc(Br)c1 + hydrogen atom, [H] | 4.749 |
| C-H | COCC=[C]c1cccc(Br)c1 + hydrogen atom, [H] | 4.543 |
| C-H | COCC=Cc1[c]ccc(Br)c1 + hydrogen atom, [H] | 4.933 |
| C-H | COCC=Cc1c[c]cc(Br)c1 + hydrogen atom, [H] | 4.887 |
| C-H | COCC=Cc1cc[c]c(Br)c1 + hydrogen atom, [H] | 4.959 |
| C-H | COCC=Cc1[c]c(Br)ccc1 + hydrogen atom, [H] | 4.904 |